Bonds broken and formed (computed, gas phase, 298.15 K, bond dissociation enthalpies in kJ/mol, from a machine-learned potential, ±3 kJ/mol)

CC(=O)Oc1cccc(C(=O)NCF)c1 + Br → FCBr + CC(=O)Oc1cccc(C(N)=O)c1
Broken: C-N in CC(=O)Oc1cccc(C(=O)NCF)c1 417.7, Br-H in Br 364.7
Formed: C-Br in FCBr 291.9, N-H in CC(=O)Oc1cccc(C(N)=O)c1 464.8
ΔH = 782.4 - 756.7 = 25.7 kJ/mol